Effects of one substituent (computed, isolated molecules, 298.15 K, from a machine-learned potential, ±0.5 kcal/mol)

Bond dissociation enthalpy:

substituent	molecule	product	bond dissociation enthalpy (kcal/mol)
formyl	NCc1cccc(C(=O)CC=O)c1	NCc1[c]ccc(C(=O)CC=O)c1 + [H]	112.9
tert-butyl	CC(C)(C)CC(=O)c1cccc(CN)c1	CC(C)(C)CC(=O)c1cc[c]c(CN)c1 + [H]	112.6
fluoro	NCc1cccc(C(=O)CF)c1	NCc1[c]ccc(C(=O)CF)c1 + [H]	112.7
amino	NCC(=O)c1cccc(CN)c1	NCC(=O)c1cc[c]c(CN)c1 + [H]	112.6
carboxy	NCc1cccc(C(=O)CC(=O)O)c1	NCc1[c]ccc(C(=O)CC(=O)O)c1 + [H]	112.8
H	CC(=O)c1cccc(CN)c1	CC(=O)c1cc[c]c(CN)c1 + [H]	112.7
bromo	NCc1cccc(C(=O)CBr)c1	NCc1[c]ccc(C(=O)CBr)c1 + [H]	112.6
methoxy	COCC(=O)c1cccc(CN)c1	COCC(=O)c1cc[c]c(CN)c1 + [H]	112.7
dimethylamino	CN(C)CC(=O)c1cccc(CN)c1	CN(C)CC(=O)c1cc[c]c(CN)c1 + [H]	112.6
cyano	N#CCC(=O)c1cccc(CN)c1	N#CCC(=O)c1cc[c]c(CN)c1 + [H]	112.8
trifluoromethyl	NCc1cccc(C(=O)CC(F)(F)F)c1	NCc1[c]ccc(C(=O)CC(F)(F)F)c1 + [H]	112.8
acetamido	CC(=O)NCC(=O)c1cccc(CN)c1	CC(=O)NCC(=O)c1cc[c]c(CN)c1 + [H]	112.7

substituent	molecule	product	bond dissociation enthalpy (kcal/mol)
H	CC(=O)c1ccco1	CC(=O)c1[c]cco1 + [H]	121.0
fluoro	CC(=O)c1ccc(F)o1	CC(=O)c1[c]cc(F)o1 + [H]	120.9
dimethylamino	CC(=O)c1ccc(N(C)C)o1	CC(=O)c1[c]cc(N(C)C)o1 + [H]	119.4
nitro	CC(=O)c1ccc([N+](=O)[O-])o1	CC(=O)c1[c]cc([N+](=O)[O-])o1 + [H]	121.8
methoxy	COc1ccc(C(C)=O)o1	COc1c[c]c(C(C)=O)o1 + [H]	120.4
cyclobutyl	CC(=O)c1ccc(C2CCC2)o1	CC(=O)c1[c]cc(C2CCC2)o1 + [H]	120.2
methoxycarbonyl	COC(=O)c1ccc(C(C)=O)o1	COC(=O)c1c[c]c(C(C)=O)o1 + [H]	121.3
dihydroxyboryl	CC(=O)c1ccc(B(O)O)o1	CC(=O)c1[c]cc(B(O)O)o1 + [H]	120.1
ethynyl	C#Cc1ccc(C(C)=O)o1	C#Cc1c[c]c(C(C)=O)o1 + [H]	121.3
chloro	CC(=O)c1ccc(Cl)o1	CC(=O)c1[c]cc(Cl)o1 + [H]	121.1
aminomethyl	CC(=O)c1ccc(CN)o1	CC(=O)c1[c]cc(CN)o1 + [H]	120.2

Proton affinity:

substituent	molecule	product	proton affinity (kcal/mol)
hydroxy	CS(=O)(=O)C1CN(O)CCO1	CS(=O)(=O)C1CN(O)CC[OH+]1	192.0
phenyl	CS(=O)(=O)C1CN(c2ccccc2)CCO1	CS(=O)(=O)C1CN(c2ccccc2)CC[OH+]1	193.1
isopropyl	CC(C)N1CCOC(S(C)(=O)=O)C1	CC(C)N1CC[OH+]C(S(C)(=O)=O)C1	195.4
carbamoyl	CS(=O)(=O)C1CN(C(N)=O)CCO1	CS(=O)(=O)C1CN(C(N)=O)CC[OH+]1	190.2
acetyl	CC(=O)N1CCOC(S(C)(=O)=O)C1	CC(=O)N1CC[OH+]C(S(C)(=O)=O)C1	188.7
methoxy	CON1CCOC(S(C)(=O)=O)C1	CON1CC[OH+]C(S(C)(=O)=O)C1	193.1
methyl	CN1CCOC(S(C)(=O)=O)C1	CN1CC[OH+]C(S(C)(=O)=O)C1	193.3
cyclopropyl	CS(=O)(=O)C1CN(C2CC2)CCO1	CS(=O)(=O)C1CN(C2CC2)CC[OH+]1	194.2
carboxy	CS(=O)(=O)C1CN(C(=O)O)CCO1	CS(=O)(=O)C1CN(C(=O)O)CC[OH+]1	187.9
trifluoromethyl	CS(=O)(=O)C1CN(C(F)(F)F)CCO1	CS(=O)(=O)C1CN(C(F)(F)F)CC[OH+]1	185.2
mercapto	CS(=O)(=O)C1CN(S)CCO1	CS(=O)(=O)C1CN(S)CC[OH+]1	187.9
methylsulfonyl	CS(=O)(=O)C1CN(S(C)(=O)=O)CCO1	CS(=O)(=O)C1CN(S(C)(=O)=O)CC[OH+]1	190.4